**Isomers, calculated (isolated molecules, 298.15 K, ±0.9 kJ/mol)**

C12H13N

isomer: enthalpy above the lowest of these (kJ/mol)
C#CC/C=C/c1cccc(CN)c1: 0.0
C#CC/C=C\c1cccc(CN)c1: 6.4

C9H9FO

COc1cccc(/C=C\F)c1: 0.0
COc1cccc(/C=C/F)c1: 3.8